Computed geometry (gas phase, Å, at the energy minimum)

20
C7H10O3
H -1.823 -0.038 0.741
O -1.161 -0.782 0.751
H -0.256 3.650 -0.731
O -2.136 1.555 0.593
H 1.043 -1.890 1.307
H 1.143 1.545 0.207
C 1.197 -1.904 -0.846
H 0.493 -3.842 -0.328
H -0.153 3.863 1.010
H -1.736 3.988 0.205
O 1.975 -1.560 -1.704
C -0.995 2.001 0.406
C 0.020 -0.209 0.548
C 0.161 1.132 0.376
C 1.164 -1.171 0.497
C -0.780 3.473 0.208
C 0.234 -3.043 -1.024
H -0.775 -2.719 -0.775
H 2.103 -0.636 0.603
H 0.283 -3.413 -2.043

Structure: CC(=O)/C=C(\O)CC(C)=O

15
C4H7Cl2NO
H 1.461 1.230 0.069
H 1.719 0.474 -1.522
C 1.198 -0.911 0.035
H 0.891 -1.688 -0.666
Cl -0.440 2.218 -1.750
H -1.462 -0.637 1.891
H -2.153 0.808 -0.069
Cl -1.759 -1.985 0.002
C -1.113 0.662 0.210
C -0.947 -0.664 0.937
C 1.111 0.452 -0.620
O 0.374 -0.968 1.197
H 2.210 -1.107 0.378
H -0.805 1.457 0.901
N -0.287 0.658 -0.993

Structure: Cl[C@@H]1CN(Cl)CCO1